Isomers, computed (isolated molecules, 298.15 K):

C12H13N3O2S (±0.8 kcal/mol):

isomer: relative enthalpy (kcal/mol)
O=C(N[C@@H]1CCCSC1)c1ccc2nonc2c1: 42.9
NNc1cncc(Oc2ccccc2SCO)c1: 41.7
C#CNC(=O)c1cc(S)c(N(C)C)cc1C(N)=O: 33.4
CC(=O)[C@@](O)(CSc1cnn[nH]1)c1ccccc1: 25.5
C[C@@H]1CN[C@H](C(=O)Oc2scc3nccnc23)C1: 21.1
COc1ccc([C@@H](SC)C(=O)c2ncn[nH]2)cc1: 19.1
O=S(=O)(CCNc1ccccn1)c1ccccn1: 13.8
NCc1ccc(S(=O)(=O)Nc2ccccn2)cc1: 7.2
N[C@@H](NS(=O)(=O)c1ccccc1)c1ccccn1: 6.0
CSc1cnc(C(N)=O)c(NCc2ccco2)c1: 0.0

C12H11ClF3NO (±0.3 kcal/mol):

C=C[C@@H](N/C=C/OC(F)(F)F)c1ccc(Cl)cc1: 1.6
C=C[C@@H](N/C=C\OC(F)(F)F)c1ccc(Cl)cc1: 0.0

C8H12O (±0.4 kcal/mol):

CC#C/C=C(\C)COC: 50.2
CO/C=C/C=C/C1CC1: 46.9
C=C(C)C#CCCCO: 43.5
CC(=O)/C(C)=C/C1CC1: 20.5
CC(=O)[C@@H]1C=CCCC1: 0.0